Conformers (calculated, gas phase, atoms numbered as in the SMILES, hydrogens last, ±0.004 eV)

O=C(N1CCCCCCC1)N1CCc2c1ccc1c2CC1

conformer	shape	relative energy (eV)
1	O1-C2-N3-C4 10°; O1-C2-N11-C12 16°	0.000
2	O1-C2-N3-C4 -153°; O1-C2-N11-C12 16°	0.028
3	O1-C2-N3-C4 8°; O1-C2-N11-C12 13°	0.055
4	O1-C2-N3-C4 -156°; O1-C2-N11-C12 14°	0.056
5	O1-C2-N3-C4 161°; O1-C2-N11-C12 118°	0.102

O=C(NB(O)O)[C@@]1(C(=O)OC/C=N\O)CCCC[C@@H]1B(O)O

conformer	shape	relative energy (eV)
1	O1-C2-N3-B4 0°; C2-N3-B4-O5 2°; N3-B4-O5-H24 -1°; N3-B4-O6-H25 -180°; O1-C2-C7-C8 137°; C2 on C7 equatorial; C8 on C7 axial; B20 on C19 equatorial; hydrogen bond N3-H···O14 2.07 Å; hydrogen bond O5-H···O1 1.88 Å; hydrogen bond O14-H···O6 2.26 Å; hydrogen bond O22-H···O1 1.93 Å	0.000
2	O1-C2-N3-B4 0°; C2-N3-B4-O5 -180°; N3-B4-O5-H24 -180°; N3-B4-O6-H25 0°; O1-C2-C7-C8 115°; C2 on C7 axial; C8 on C7 equatorial; B20 on C19 axial; hydrogen bond O6-H···O1 1.87 Å; hydrogen bond O22-H···O14 2.11 Å	0.250
3	O1-C2-N3-B4 -5°; C2-N3-B4-O5 5°; N3-B4-O5-H24 -3°; N3-B4-O6-H25 180°; O1-C2-C7-C8 -169°; C2 on C7 equatorial; C8 on C7 axial; B20 on C19 equatorial; hydrogen bond O5-H···O1 1.85 Å	0.290
4	O1-C2-N3-B4 0°; C2-N3-B4-O5 -179°; N3-B4-O5-H24 180°; N3-B4-O6-H25 -1°; O1-C2-C7-C8 120°; hydrogen bond O6-H···O1 1.89 Å; hydrogen bond O21-H···O1 1.98 Å	0.371
5	O1-C2-N3-B4 -15°; C2-N3-B4-O5 -167°; N3-B4-O5-H24 9°; N3-B4-O6-H25 -1°; O1-C2-C7-C8 169°; C2 on C7 equatorial; C8 on C7 axial; B20 on C19 equatorial; hydrogen bond N3-H···O9 2.23 Å; hydrogen bond O6-H···O1 1.92 Å; hydrogen bond O14-H···O9 1.85 Å	0.520

O=C(NB(O)O)[C@@]1(C(=O)OC/C=N\O)CCCC[C@H]1B(O)O

conformer	shape	relative energy (eV)
1	O1-C2-N3-B4 6°; C2-N3-B4-O5 178°; N3-B4-O5-H24 180°; N3-B4-O6-H25 -2°; O1-C2-C7-C8 -88°; C2 on C7 axial; C8 on C7 equatorial; B20 on C19 equatorial; hydrogen bond N3-H···O22 2.10 Å; hydrogen bond O6-H···O1 1.84 Å; hydrogen bond O21-H···O9 1.97 Å	0.000
2	O1-C2-N3-B4 -3°; C2-N3-B4-O5 -180°; N3-B4-O5-H24 -180°; N3-B4-O6-H25 1°; O1-C2-C7-C8 -114°; C2 on C7 equatorial; C8 on C7 axial; B20 on C19 axial; hydrogen bond O6-H···O1 1.86 Å	0.043
3	O1-C2-N3-B4 12°; C2-N3-B4-O5 175°; N3-B4-O5-H24 -179°; N3-B4-O6-H25 -5°; O1-C2-C7-C8 -111°; C2 on C7 equatorial; C8 on C7 axial; B20 on C19 axial; hydrogen bond O6-H···O1 1.82 Å	0.180
4	O1-C2-N3-B4 1°; C2-N3-B4-O5 -179°; N3-B4-O5-H24 0°; N3-B4-O6-H25 180°; O1-C2-C7-C8 136°; C2 on C7 equatorial; C8 on C7 axial; B20 on C19 axial; hydrogen bond N3-H···O9 2.06 Å	0.347
5	O1-C2-N3-B4 -155°; C2-N3-B4-O5 172°; N3-B4-O5-H24 -177°; N3-B4-O6-H25 -177°; O1-C2-C7-C8 108°; C2 on C7 axial; C8 on C7 equatorial; B20 on C19 equatorial	0.560

O=C(NB(O)O)[C@@H]1CN[C@@H]2CCCC[C@@H]2C[C@@H]1Cl

conformer	shape	relative energy (eV)
1	O1-C2-N3-B4 0°; C2-N3-B4-O5 0°; N3-B4-O5-H20 0°; N3-B4-O6-H21 -180°; O1-C2-C7-C8 -94°; N9 on C10 axial; C16 on C15 equatorial; hydrogen bond O5-H···O1 1.86 Å	0.000
2	O1-C2-N3-B4 1°; C2-N3-B4-O5 179°; N3-B4-O5-H20 -180°; N3-B4-O6-H21 0°; O1-C2-C7-C8 17°; hydrogen bond O6-H···O1 1.86 Å	0.020
3	O1-C2-N3-B4 1°; C2-N3-B4-O5 -2°; N3-B4-O5-H20 0°; N3-B4-O6-H21 180°; O1-C2-C7-C8 22°; hydrogen bond O5-H···O1 1.86 Å	0.020
4	O1-C2-N3-B4 -4°; C2-N3-B4-O5 -177°; N3-B4-O5-H20 180°; N3-B4-O6-H21 -1°; O1-C2-C7-C8 -135°; N9 on C10 axial; C16 on C15 equatorial; hydrogen bond O6-H···O1 1.86 Å	0.227

O=C(NB(O)O)[C@@H]1CN[C@@H]2CCCC[C@@H]2C[C@H]1Cl

conformer	shape	relative energy (eV)
1	O1-C2-N3-B4 0°; C2-N3-B4-O5 -1°; N3-B4-O5-H20 1°; N3-B4-O6-H21 -180°; O1-C2-C7-C8 72°; N9 on C10 axial; C16 on C15 equatorial; hydrogen bond O5-H···O1 1.87 Å	0.000
2	O1-C2-N3-B4 0°; C2-N3-B4-O5 -180°; N3-B4-O5-H20 -180°; N3-B4-O6-H21 1°; O1-C2-C7-C8 76°; N9 on C10 axial; C16 on C15 equatorial; hydrogen bond O6-H···O1 1.87 Å	0.000
3	O1-C2-N3-B4 -2°; C2-N3-B4-O5 180°; N3-B4-O5-H20 180°; N3-B4-O6-H21 0°; O1-C2-C7-C8 -119°; N9 on C10 equatorial; C16 on C15 axial; hydrogen bond O6-H···O1 1.87 Å	0.085
4	O1-C2-N3-B4 1°; C2-N3-B4-O5 180°; N3-B4-O5-H20 -180°; N3-B4-O6-H21 1°; O1-C2-C7-C8 67°; hydrogen bond O6-H···O1 1.87 Å	0.281
5	O1-C2-N3-B4 172°; C2-N3-B4-O5 13°; N3-B4-O5-H20 -176°; N3-B4-O6-H21 -177°; O1-C2-C7-C8 45°; N9 on C10 equatorial; C16 on C15 axial	0.507

O=C(NB(O)O)[C@@H]1CN[C@H]2CCCC[C@@H]2C[C@H]1Cl

conformer	shape	relative energy (eV)
1	O1-C2-N3-B4 -1°; C2-N3-B4-O5 0°; N3-B4-O5-H20 1°; N3-B4-O6-H21 -180°; O1-C2-C7-C8 84°; N9 on C10 equatorial; C16 on C15 equatorial; hydrogen bond O5-H···O1 1.87 Å	0.000
2	O1-C2-N3-B4 1°; C2-N3-B4-O5 -1°; N3-B4-O5-H20 1°; N3-B4-O6-H21 -180°; O1-C2-C7-C8 64°; N9 on C10 equatorial; C16 on C15 equatorial; hydrogen bond O5-H···O1 1.86 Å	0.049
3	O1-C2-N3-B4 -2°; C2-N3-B4-O5 179°; N3-B4-O5-H20 180°; N3-B4-O6-H21 1°; O1-C2-C7-C8 -124°; N9 on C10 equatorial; C16 on C15 equatorial; hydrogen bond N3-H···N9 2.20 Å; hydrogen bond O6-H···O1 1.86 Å	0.119
4	O1-C2-N3-B4 -178°; C2-N3-B4-O5 6°; N3-B4-O5-H20 -179°; N3-B4-O6-H21 -179°; O1-C2-C7-C8 72°; N9 on C10 equatorial; C16 on C15 equatorial	0.476
5	O1-C2-N3-B4 -174°; C2-N3-B4-O5 5°; N3-B4-O5-H20 -178°; N3-B4-O6-H21 -177°; O1-C2-C7-C8 77°; N9 on C10 equatorial; C16 on C15 equatorial	0.476